A distorted molecule: calculated positions (bohr) and forces (hartree/bohr, ±0.00018); atoms in the order of the SMILES, hydrogens last

**C=CC[C@@H](Cl)Cc1ccc([N+](=O)[O-])cc1**

Energy above the relaxed shape: 0.0200 hartree

atom	x (bohr)	y (bohr)	z (bohr)	Fx (hartree/bohr)	Fy (hartree/bohr)	Fz (hartree/bohr)
C1	4.685	-3.908	0.452	0.0323	0.0040	-0.0083
C2	2.556	-4.963	1.170	-0.0217	-0.0133	0.0230
C3	0.026	-4.514	-0.061	-0.0007	-0.0272	0.0135
C4	-1.976	-3.513	1.771	-0.0074	-0.0073	-0.0117
Cl5	-2.708	-5.849	4.185	0.0038	0.0059	-0.0059
C6	-1.300	-1.016	3.053	-0.0368	-0.0168	0.0065
C7	-1.149	1.066	1.220	0.0569	0.0233	-0.0151
C8	-3.112	2.055	-0.176	-0.0690	-0.0408	0.0379
C9	-2.929	3.937	-1.890	0.0169	0.0221	-0.0268
C10	-0.477	4.852	-2.395	0.0045	-0.0145	0.0129
N11	-0.175	6.804	-4.253	-0.0184	0.0257	-0.0093
O12	1.878	7.725	-4.669	0.0230	-0.0059	0.0030
O13	-2.099	7.613	-5.254	-0.0096	-0.0052	-0.0036
C14	1.691	3.977	-1.138	-0.0690	-0.0241	0.0187
C15	1.277	2.102	0.733	-0.0010	0.0106	-0.0238
H16	6.512	-4.306	1.382	-0.0147	0.0029	-0.0048
H17	4.767	-2.736	-1.232	-0.0004	0.0009	0.0030
H18	2.535	-6.199	2.877	-0.0004	0.0100	-0.0162
H19	-0.676	-6.349	-0.822	0.0033	0.0124	0.0042
H20	0.158	-3.225	-1.619	0.0033	0.0091	-0.0087
H21	-3.739	-3.345	0.674	0.0053	0.0022	0.0079
H22	0.434	-1.288	4.069	0.0072	0.0034	0.0072
H23	-2.897	-0.672	4.351	0.0108	0.0013	0.0014
H24	-5.091	1.246	0.325	0.0340	0.0163	-0.0135
H25	-4.575	4.659	-2.914	0.0111	-0.0022	0.0056
H26	3.427	4.761	-1.538	0.0355	0.0128	-0.0073
H27	2.963	1.385	1.598	0.0009	-0.0054	0.0102